# Tautomeric equilibria (computed, isolated molecules, 298.15 K, ±1.4 kJ/mol)

tautomer A	tautomer B	ΔH (A to B) (kJ/mol)	ΔG (A to B) (kJ/mol)
Sc1cnncn1	S=c1cnnc[nH]1	0	1
Sc1cnncn1	S=c1cn[nH]cn1	6	6